Enthalpies of isomers, calculated (gas phase, 298.15 K, from a machine-learned potential, ±0.2 kcal/mol)

**C14H18N4O5**

{"isomer": "C=Cc1cc(/C=N/OC(=O)OC)c([C@@H](COCC)C(N)=O)nn1", "delta_h_relative_to_the_lowest_isomer_listed_kcal_per_mol": 0.0}
{"isomer": "C=Cc1cc(/C=N\\OC(=O)OC)c([C@@H](COCC)C(N)=O)nn1", "delta_h_relative_to_the_lowest_isomer_listed_kcal_per_mol": 0.8}

**C8H11NO**

{"isomer": "C#CCCC(=O)/N=C/CC", "delta_h_relative_to_the_lowest_isomer_listed_kcal_per_mol": 0.0}
{"isomer": "C#CCCC(=O)/N=C\\CC", "delta_h_relative_to_the_lowest_isomer_listed_kcal_per_mol": 1.5}

**C5H10BNO3**

{"isomer": "C=C(CO/C=C\\N)B(O)O", "delta_h_relative_to_the_lowest_isomer_listed_kcal_per_mol": 0.0}
{"isomer": "C=C(CO/C=C/N)B(O)O", "delta_h_relative_to_the_lowest_isomer_listed_kcal_per_mol": 3.5}

**C8H13NO4**

{"isomer": "COC(=O)/C=C/C(=O)OCN(C)C", "delta_h_relative_to_the_lowest_isomer_listed_kcal_per_mol": 0.0}
{"isomer": "COC(=O)/C=C\\C(=O)OCN(C)C", "delta_h_relative_to_the_lowest_isomer_listed_kcal_per_mol": 3.9}

**C8H16N2O2**

{"isomer": "CC(=O)O/C=C/N(C)CN(C)C", "delta_h_relative_to_the_lowest_isomer_listed_kcal_per_mol": 0.0}
{"isomer": "CC(=O)O/C=C\\N(C)CN(C)C", "delta_h_relative_to_the_lowest_isomer_listed_kcal_per_mol": 1.5}

**C11H10O**

{"isomer": "Cc1ccc(/C=C/C=C=O)cc1", "delta_h_relative_to_the_lowest_isomer_listed_kcal_per_mol": 0.0}
{"isomer": "Cc1ccc(/C=C\\C=C=O)cc1", "delta_h_relative_to_the_lowest_isomer_listed_kcal_per_mol": 2.5}